Computed positions (Å) and forces (eV/Å, ±0.009), distorted molecules. Atoms in the order of the SMILES, hydrogens last

## N#CC[C@@H](N)C(=O)NC[SiH3]

Energy above the relaxed shape: 1.661 eV

atom x y z Fx Fy Fz
N1 0.309 0.038 4.821 0.813 3.881 -9.207
C2 0.417 0.537 3.629 -0.981 -4.694 11.493
C3 0.519 0.931 2.297 -1.157 -0.772 -2.093
C4 0.592 -0.332 1.349 -0.431 1.545 0.491
N5 -0.472 -1.251 1.436 -2.187 -0.670 1.503
C6 0.738 0.227 -0.041 -1.888 -5.089 0.390
O7 1.381 1.167 -0.201 3.391 5.960 -1.272
N8 0.273 -0.554 -1.039 -1.121 -1.872 2.654
C9 0.369 -0.226 -2.385 -1.956 -3.057 -2.345
Si10 -1.259 0.342 -3.086 -0.210 0.279 -0.649
H11 -0.383 1.490 2.022 0.215 0.124 -0.021
H12 1.372 1.526 2.147 1.007 0.872 -0.322
H13 1.485 -0.855 1.573 1.099 -0.463 0.198
H14 -0.488 -1.685 2.383 0.095 0.269 -1.010
H15 -1.374 -0.735 1.397 0.725 -0.542 -0.106
H16 -0.226 -1.402 -0.712 0.487 0.968 -0.519
H17 0.659 -1.128 -3.002 -0.192 0.645 0.711
H18 1.101 0.438 -2.580 2.459 2.466 -0.277
H19 -2.276 -0.754 -2.941 0.248 0.416 0.053
H20 -1.053 0.659 -4.531 -0.161 -0.144 0.233
H21 -1.632 1.597 -2.405 -0.255 -0.122 0.094

## CC#C\C=C/C=C/C=C\[S@@](C)=O

Energy above the relaxed shape: 1.345 eV

atom x y z Fx Fy Fz
C1 3.360 3.938 -1.301 -0.455 -1.776 3.299
C2 3.151 2.490 -1.421 -0.201 -0.128 0.697
C3 3.004 1.289 -1.326 -0.229 -0.117 -0.826
C4 2.805 -0.122 -1.504 1.574 0.195 0.197
C5 1.823 -0.811 -0.904 -0.467 -0.311 0.188
C6 0.769 -0.141 -0.089 3.181 -0.755 -2.320
C7 -0.179 -0.864 0.428 -3.377 -2.671 1.171
C8 -1.248 -0.211 1.171 -2.705 -2.289 1.139
C9 -2.431 -0.809 1.755 4.794 3.831 -1.686
S10 -2.723 -2.443 1.902 -3.534 -0.842 0.194
C11 -4.440 -2.255 0.988 1.623 -2.070 3.264
O12 -1.969 -3.242 0.966 1.521 -0.994 -1.069
H13 2.917 4.335 -0.336 0.217 -0.464 -1.222
H14 2.966 4.397 -2.117 -0.985 1.675 -2.197
H15 4.395 4.074 -1.204 1.464 0.587 -0.180
H16 3.646 -0.652 -2.007 -0.950 0.381 0.231
H17 1.846 -1.917 -1.061 -0.454 1.091 0.407
H18 0.851 0.921 -0.016 -0.103 0.540 0.238
H19 -0.302 -1.989 0.252 0.508 1.827 0.310
H20 -1.130 0.848 1.258 -0.199 0.566 0.247
H21 -3.019 -0.147 2.360 -0.507 0.031 0.166
H22 -4.185 -1.912 0.073 0.807 0.880 -2.916
H23 -4.809 -3.266 1.020 -0.375 -0.129 -0.188
H24 -5.003 -1.566 1.531 -1.150 0.943 0.856